Effects of one substituent (calculated, isolated molecules, 298.15 K, ±2 kJ/mol)

Deprotonation enthalpy

substituent,molecule,product,deprotonation enthalpy (kJ/mol)
propargyl,C#CCC(N)COC,C#CCC([NH-])COC,1622
2-hydroxyethyl,COCC(N)CCO,COCC([NH-])CCO,1584
hydroxy,COCC(N)O,COCC([NH-])O,1605
methyl,COCC(C)N,COCC(C)[NH-],1649
chloromethyl,COCC(N)CCl,COCC([NH-])CCl,1596

Hydrolysis of the C(=O)-N bond with O

substituent,molecule,product,reaction enthalpy (kJ/mol)
aminomethyl,CN(CCN)C(=O)CCO,CNCCN + O=C(O)CCO,36
mercapto,CN(CS)C(=O)CCO,CNCS + O=C(O)CCO,26
cyclopropyl,CN(CC1CC1)C(=O)CCO,CNCC1CC1 + O=C(O)CCO,29
acetyl,CC(=O)CN(C)C(=O)CCO,CNCC(C)=O + O=C(O)CCO,30
fluoro,CN(CF)C(=O)CCO,CNCF + O=C(O)CCO,12